# Conformers, calculated (isolated molecules, atoms numbered as in the SMILES, hydrogens last, from a machine-learned potential, ±0.1 kcal/mol)

## CS(=O)(=O)c1ccc2ccc(C3CC3)nc2c1

conformer: shape | energy above the lowest (kcal/mol)
1: C1-S2-C5-C6 88°; C10-C11-C12-C13 145° | 0.00
2: C1-S2-C5-C6 -88°; C10-C11-C12-C13 -35° | 1.52

## CS(=O)(=O)c1ccc2ccc(C=O)cc2n1

1: C1-S2-C5-C6 -143°; C10-C11-C12-O13 1° | 0.00
2: C1-S2-C5-C6 149°; C10-C11-C12-O13 -179° | 1.21
3: C1-S2-C5-C6 -180°; C10-C11-C12-O13 180° | 1.23

## CS(=O)(=O)c1ccc2ccc(S(C)(=O)=O)nc2c1

1: C1-S2-C5-C6 -84°; C10-C11-S12-C13 -142° | 0.00
2: C1-S2-C5-C6 -86°; C10-C11-S12-C13 -156° | 0.04
3: C1-S2-C5-C6 -84°; C10-C11-S12-C13 -168° | 0.14

## CS(=O)(=O)c1ccc2ccc(S)nc2c1

1: C1-S2-C5-C6 90°; C10-C11-S12-H23 180° | 0.00
2: C1-S2-C5-C6 -87°; C10-C11-S12-H23 0° | 1.18